# Calculated conformers (isolated molecules, atoms numbered as in the SMILES, hydrogens last, machine-learned potential, ±0.4 kJ/mol)

## COCCc1cccc(C(=O)O)c1

conformer: shape | ΔE (kJ/mol)
1: C1-O2-C3-C4 -175°; O2-C3-C4-C5 68°; C3-C4-C5-C6 -78°; C8-C9-C10-O11 -180°; C9-C10-O12-H24 -180° | 0.00
2: C1-O2-C3-C4 -177°; O2-C3-C4-C5 68°; C3-C4-C5-C6 -80°; C8-C9-C10-O11 1°; C9-C10-O12-H24 -180° | 0.49
3: C1-O2-C3-C4 179°; O2-C3-C4-C5 179°; C3-C4-C5-C6 -91°; C8-C9-C10-O11 179°; C9-C10-O12-H24 -180° | 0.67
4: C1-O2-C3-C4 -180°; O2-C3-C4-C5 180°; C3-C4-C5-C6 -90°; C8-C9-C10-O11 -1°; C9-C10-O12-H24 180° | 0.86
5: C1-O2-C3-C4 -175°; O2-C3-C4-C5 68°; C3-C4-C5-C6 100°; C8-C9-C10-O11 -1°; C9-C10-O12-H24 180° | 1.41

## COCCc1cccc(CO)c1

1: C1-O2-C3-C4 180°; O2-C3-C4-C5 -180°; C3-C4-C5-C6 -91°; C8-C9-C10-O11 -49°; C9-C10-O11-H25 -55° | 0.00
2: C1-O2-C3-C4 -178°; O2-C3-C4-C5 66°; C3-C4-C5-C6 94°; C8-C9-C10-O11 -67°; C9-C10-O11-H25 -51° | 0.40
3: C1-O2-C3-C4 177°; O2-C3-C4-C5 -67°; C3-C4-C5-C6 -96°; C8-C9-C10-O11 -50°; C9-C10-O11-H25 -54° | 0.47
4: C1-O2-C3-C4 180°; O2-C3-C4-C5 179°; C3-C4-C5-C6 90°; C8-C9-C10-O11 -74°; C9-C10-O11-H25 -51° | 0.99
5: C1-O2-C3-C4 -174°; O2-C3-C4-C5 67°; C3-C4-C5-C6 -85°; C8-C9-C10-O11 -57°; C9-C10-O11-H25 -52° | 1.23

## COCCc1cccc(O)c1

1: C1-O2-C3-C4 176°; O2-C3-C4-C5 -71°; C3-C4-C5-C6 -106°; C8-C9-O10-H22 180° | 0.00
2: C1-O2-C3-C4 180°; O2-C3-C4-C5 179°; C3-C4-C5-C6 -91°; C8-C9-O10-H22 -1° | 0.09
3: C1-O2-C3-C4 -179°; O2-C3-C4-C5 -180°; C3-C4-C5-C6 -87°; C8-C9-O10-H22 -179° | 0.26
4: C1-O2-C3-C4 -177°; O2-C3-C4-C5 68°; C3-C4-C5-C6 -82°; C8-C9-O10-H22 -1° | 1.57
5: C1-O2-C3-C4 -177°; O2-C3-C4-C5 69°; C3-C4-C5-C6 99°; C8-C9-O10-H22 1° | 1.79

## COCCc1cccc(OC(C)=O)c1

1: C1-O2-C3-C4 -180°; O2-C3-C4-C5 -180°; C3-C4-C5-C6 95°; C8-C9-O10-C11 -118°; C9-O10-C11-C12 -180° | 0.00
2: C1-O2-C3-C4 -176°; O2-C3-C4-C5 67°; C3-C4-C5-C6 -87°; C8-C9-O10-C11 124°; C9-O10-C11-C12 -179° | 0.78
3: C1-O2-C3-C4 -172°; O2-C3-C4-C5 70°; C3-C4-C5-C6 106°; C8-C9-O10-C11 -104°; C9-O10-C11-C12 -177° | 1.20
4: C1-O2-C3-C4 -180°; O2-C3-C4-C5 -180°; C3-C4-C5-C6 -88°; C8-C9-O10-C11 -121°; C9-O10-C11-C12 179° | 1.33
5: C1-O2-C3-C4 -174°; O2-C3-C4-C5 69°; C3-C4-C5-C6 101°; C8-C9-O10-C11 60°; C9-O10-C11-C12 179° | 1.83

## COCCc1cccc(S(C)(=O)=O)c1

1: C1-O2-C3-C4 -177°; O2-C3-C4-C5 67°; C3-C4-C5-C6 -78°; C8-C9-S10-C11 -88° | 0.00
2: C1-O2-C3-C4 -178°; O2-C3-C4-C5 65°; C3-C4-C5-C6 95°; C8-C9-S10-C11 -95° | 0.51
3: C1-O2-C3-C4 -179°; O2-C3-C4-C5 65°; C3-C4-C5-C6 -82°; C8-C9-S10-C11 90° | 0.65
4: C1-O2-C3-C4 176°; O2-C3-C4-C5 -67°; C3-C4-C5-C6 80°; C8-C9-S10-C11 -88° | 0.66
5: C1-O2-C3-C4 179°; O2-C3-C4-C5 179°; C3-C4-C5-C6 -92°; C8-C9-S10-C11 -93° | 1.31

## COc1cccc(CCC(C)(C)C)c1

1: C1-O2-C3-C4 1°; C6-C7-C8-C9 -89°; C7-C8-C9-C10 -179°; C8-C9-C10-C11 -179° | 0.00
2: C1-O2-C3-C4 179°; C6-C7-C8-C9 95°; C7-C8-C9-C10 -179°; C8-C9-C10-C11 -61° | 0.16